Dissociation curves (computed, gas phase, molecules kept rigid in the shapes that they have in contact, zero with the same shapes far apart, ±0.1 kcal/mol)

FC/C=C/Br and c1cnc[nH]1, Br···N:

{"distance_angstrom": 3.17, "energy_kcal_per_mol": -3.6}
{"distance_angstrom": 3.37, "energy_kcal_per_mol": -5.8}
{"distance_angstrom": 3.57, "energy_kcal_per_mol": -6.3}
{"distance_angstrom": 3.77, "energy_kcal_per_mol": -6.0}
{"distance_angstrom": 3.97, "energy_kcal_per_mol": -5.4}
{"distance_angstrom": 4.27, "energy_kcal_per_mol": -4.3}
{"distance_angstrom": 4.57, "energy_kcal_per_mol": -3.4}
{"distance_angstrom": 5.07, "energy_kcal_per_mol": -2.2}
{"distance_angstrom": 5.57, "energy_kcal_per_mol": -1.4}
{"distance_angstrom": 6.57, "energy_kcal_per_mol": -0.7}
{"distance_angstrom": 7.57, "energy_kcal_per_mol": -0.4}
{"distance_angstrom": 9.57, "energy_kcal_per_mol": -0.1}

Oc1ccccc1 (phenol) and CCCC (butane), C···C:

{"distance_angstrom": 3.27, "energy_kcal_per_mol": -1.3}
{"distance_angstrom": 3.47, "energy_kcal_per_mol": -2.9}
{"distance_angstrom": 3.67, "energy_kcal_per_mol": -3.3}
{"distance_angstrom": 3.87, "energy_kcal_per_mol": -3.1}
{"distance_angstrom": 4.07, "energy_kcal_per_mol": -2.6}
{"distance_angstrom": 4.37, "energy_kcal_per_mol": -2.0}
{"distance_angstrom": 4.67, "energy_kcal_per_mol": -1.4}
{"distance_angstrom": 5.17, "energy_kcal_per_mol": -0.8}
{"distance_angstrom": 5.67, "energy_kcal_per_mol": -0.5}
{"distance_angstrom": 6.67, "energy_kcal_per_mol": -0.2}
{"distance_angstrom": 7.67, "energy_kcal_per_mol": -0.1}
{"distance_angstrom": 9.67, "energy_kcal_per_mol": 0.0}

Cl (hydrogen chloride) and CC(C)=O (acetone), Cl···O:

{"distance_angstrom": 2.71, "energy_kcal_per_mol": -2.6}
{"distance_angstrom": 2.91, "energy_kcal_per_mol": -6.5}
{"distance_angstrom": 3.11, "energy_kcal_per_mol": -7.4}
{"distance_angstrom": 3.31, "energy_kcal_per_mol": -6.9}
{"distance_angstrom": 3.51, "energy_kcal_per_mol": -6.0}
{"distance_angstrom": 3.81, "energy_kcal_per_mol": -4.5}
{"distance_angstrom": 4.11, "energy_kcal_per_mol": -3.3}
{"distance_angstrom": 4.61, "energy_kcal_per_mol": -2.0}
{"distance_angstrom": 5.11, "energy_kcal_per_mol": -1.2}
{"distance_angstrom": 6.11, "energy_kcal_per_mol": -0.6}
{"distance_angstrom": 7.11, "energy_kcal_per_mol": -0.3}
{"distance_angstrom": 9.11, "energy_kcal_per_mol": -0.1}